Electron affinities of radicals, calculated (gas phase, 298.15 K, from a machine-learned potential, ±0.018 eV)

radical	anion	electron affinity (eV)
[NH]C(=O)CCCl	[NH-]C(=O)CCCl	3.157
[NH]C(=O)CCF	[NH-]C(=O)CCF	3.082
NC(=O)[CH]CF	NC(=O)[CH-]CF	2.005
[NH]C(=O)CCO	[NH-]C(=O)CCO	3.270
NC(=O)[CH]CO	NC(=O)[CH-]CO	1.819
NC(=O)CC[O]	NC(=O)CC[O-]	2.791
[NH]C(=O)CCON=O	[NH-]C(=O)CCON=O	3.221
NC(=O)[CH]CON=O	NC(=O)[CH-]CON=O	2.222
NC(=O)CCP([O])(=O)O	NC(=O)CCP(=O)([O-])O	4.594